Enthalpies of isomers (calculated, gas phase, 298.15 K, ±0.011 eV):

C8H12F3N5O4S:

isomer	relative enthalpy (eV)
NS(=O)(=O)[C@@H](Cc1nnon1)N1CC[C@@H](C(F)(F)F)OC1	0.000
NS(=O)(=O)[C@@H](Cc1nnon1)N1CC[C@H](C(F)(F)F)OC1	0.051

C8H19NOSi:

isomer	relative enthalpy (eV)
CO/C(CC(C)(C)C)=N/C[SiH3]	0.000
CO/C(CC(C)(C)C)=N\C[SiH3]	0.191

C11H13NO3:

isomer	relative enthalpy (eV)
CC/C=C(/O)Cc1ccc([N+](=O)[O-])cc1	0.043
CC/C=C(\O)Cc1ccc([N+](=O)[O-])cc1	0.000